## Electron affinities of radicals (computed, isolated molecules, 298.15 K, ±2 kJ/mol)

radical,anion,electron affinity (kJ/mol)
[CH2]C(=O)CC(O)c1ccncc1,[CH2-]C(=O)CC(O)c1ccncc1,253
CC(=O)[CH]C(O)c1ccncc1,CC(=O)[CH-]C(O)c1ccncc1,250
CC(=O)CC([O])c1ccncc1,CC(=O)CC([O-])c1ccncc1,287
N#C[CH]C(CN)c1ccc([N+](=O)[O-])cc1,N#C[CH-]C(CN)c1ccc([N+](=O)[O-])cc1,213
N#CCC(C[NH])c1ccc([N+](=O)[O-])cc1,N#CCC(C[NH-])c1ccc([N+](=O)[O-])cc1,184